Conformers (calculated, isolated molecules, atoms numbered as in the SMILES, hydrogens last, ±0.1 kcal/mol)

C=C[C@@H](C=O)N=C=O:

| conformer | shape | relative energy (kcal/mol) |
| --- | --- | --- |
| 1 | C1-C2-C3-C4 102°; C2-C3-C4-O5 118°; C2-C3-N6-C7 -113° | 0.00 |
| 2 | C1-C2-C3-C4 -117°; C2-C3-C4-O5 -81°; C2-C3-N6-C7 71° | 1.29 |
| 3 | C1-C2-C3-C4 -18°; C2-C3-C4-O5 115°; C2-C3-N6-C7 -101° | 1.44 |
| 4 | C1-C2-C3-C4 124°; C2-C3-C4-O5 -25°; C2-C3-N6-C7 33° | 2.54 |

C=C[C@@H](CC(=O)O)N=C=O:

| conformer | shape | relative energy (kcal/mol) |
| --- | --- | --- |
| 1 | C1-C2-C3-C4 113°; C2-C3-C4-C5 -173°; C3-C4-C5-O6 12°; C4-C5-O7-H17 -179°; C2-C3-N8-C9 147° | 0.00 |
| 2 | C1-C2-C3-C4 113°; C2-C3-C4-C5 -71°; C3-C4-C5-O6 -27°; C4-C5-O7-H17 177°; C2-C3-N8-C9 33° | 0.30 |
| 3 | C1-C2-C3-C4 6°; C2-C3-C4-C5 -174°; C3-C4-C5-O6 13°; C4-C5-O7-H17 -179°; C2-C3-N8-C9 146° | 0.84 |
| 4 | C1-C2-C3-C4 116°; C2-C3-C4-C5 178°; C3-C4-C5-O6 -136°; C4-C5-O7-H17 179°; C2-C3-N8-C9 95° | 1.18 |
| 5 | C1-C2-C3-C4 -2°; C2-C3-C4-C5 -71°; C3-C4-C5-O6 -35°; C4-C5-O7-H17 178°; C2-C3-N8-C9 -35° | 1.19 |

C=C[C@@H](N=C=O)C(N)=O:

| conformer | shape | relative energy (kcal/mol) |
| --- | --- | --- |
| 1 | C1-C2-C3-N4 2°; C2-C3-N4-C5 -68°; C2-C3-C7-N8 -116°; C3-C7-N8-H14 179° | 0.00 |
| 2 | C1-C2-C3-N4 126°; C2-C3-N4-C5 134°; C2-C3-C7-N8 49°; C3-C7-N8-H14 -178° | 0.46 |
| 3 | C1-C2-C3-N4 122°; C2-C3-N4-C5 -46°; C2-C3-C7-N8 -108°; C3-C7-N8-H14 -177° | 1.18 |

C=C[C@@H](N=C=O)NC(C)=O:

| conformer | shape | relative energy (kcal/mol) |
| --- | --- | --- |
| 1 | C1-C2-C3-N4 -2°; C2-C3-N4-C5 -164°; C2-C3-N7-C8 165°; C3-N7-C8-C9 174° | 0.00 |
| 2 | C1-C2-C3-N4 -2°; C2-C3-N4-C5 -164°; C2-C3-N7-C8 165°; C3-N7-C8-C9 174° | 0.13 |
| 3 | C1-C2-C3-N4 -147°; C2-C3-N4-C5 -165°; C2-C3-N7-C8 165°; C3-N7-C8-C9 172° | 1.20 |
| 4 | C1-C2-C3-N4 128°; C2-C3-N4-C5 -161°; C2-C3-N7-C8 168°; C3-N7-C8-C9 175° | 1.47 |
| 5 | C1-C2-C3-N4 129°; C2-C3-N4-C5 -162°; C2-C3-N7-C8 167°; C3-N7-C8-C9 179° | 1.52 |

C=C[C@@H](N=C=O)OC(F)(F)F:

| conformer | shape | relative energy (kcal/mol) |
| --- | --- | --- |
| 1 | C1-C2-C3-N4 4°; C2-C3-N4-C5 90°; C2-C3-O7-C8 145°; C3-O7-C8-F9 57° | 0.00 |
| 2 | C1-C2-C3-N4 -128°; C2-C3-N4-C5 66°; C2-C3-O7-C8 145°; C3-O7-C8-F9 178° | 0.41 |
| 3 | C1-C2-C3-N4 117°; C2-C3-N4-C5 80°; C2-C3-O7-C8 150°; C3-O7-C8-F9 179° | 0.55 |
| 4 | C1-C2-C3-N4 123°; C2-C3-N4-C5 -159°; C2-C3-O7-C8 148°; C3-O7-C8-F9 56° | 0.79 |

C=C[C@@H](N=C=O)Oc1ccccc1:

| conformer | shape | relative energy (kcal/mol) |
| --- | --- | --- |
| 1 | C1-C2-C3-N4 5°; C2-C3-N4-C5 85°; C2-C3-O7-C8 162°; C3-O7-C8-C9 -173° | 0.00 |
| 2 | C1-C2-C3-N4 -127°; C2-C3-N4-C5 75°; C2-C3-O7-C8 163°; C3-O7-C8-C9 -170° | 0.25 |
| 3 | C1-C2-C3-N4 114°; C2-C3-N4-C5 67°; C2-C3-O7-C8 164°; C3-O7-C8-C9 -171° | 0.30 |
| 4 | C1-C2-C3-N4 114°; C2-C3-N4-C5 75°; C2-C3-O7-C8 166°; C3-O7-C8-C9 6° | 0.31 |
| 5 | C1-C2-C3-N4 -124°; C2-C3-N4-C5 96°; C2-C3-O7-C8 94°; C3-O7-C8-C9 -23° | 1.54 |